## Calculated geometry (isolated molecules, Å, at the energy minimum)

18
C6H9ClOS
H 0.88 2.13 1.86
H -1.27 0.98 1.27
H -3.01 0.82 -0.48
Cl -2.74 0.91 -2.83
C 0.83 1.60 0.93
C -2.20 0.89 -1.19
O 2.91 -1.23 0.41
H -0.42 -1.99 -0.57
H 1.02 -3.01 -0.87
S 1.64 -0.83 -0.23
H -0.17 1.02 -1.64
H 0.68 -0.39 1.94
H 0.53 -2.65 0.81
H 1.41 2.02 0.12
C -0.47 0.94 0.54
C -0.92 0.95 -0.86
C 0.57 -2.27 -0.21
C 0.72 0.10 0.98
SMILES: C[S@](=O)[C@H]1C[C@H]1/C=C/Cl

18
C6H9ClOS
H -1.82 -2.07 0.38
H -2.65 -1.98 -1.19
C -0.17 2.48 1.40
H 1.24 1.07 1.91
C 0.61 -0.80 -0.14
H 0.58 -1.30 0.82
H 2.13 -0.10 -1.59
S -0.33 -1.59 -1.42
C 0.64 0.72 -0.17
C 1.86 -0.08 -0.55
H 2.69 -0.10 0.15
H -2.17 -0.47 -0.37
H -0.17 2.97 2.36
C -1.91 -1.51 -0.55
O 0.05 -3.01 -1.46
Cl -1.28 3.18 0.27
H 0.10 1.18 -0.98
C 0.60 1.43 1.12
SMILES: C[S@](=O)[C@H]1C[C@@H]1/C=C\Cl

19
C6H10OS2
C -1.72 0.09 1.41
C -0.54 -0.43 -2.20
C -1.07 -0.56 0.22
H 2.89 1.42 0.20
H 0.42 -2.10 -3.50
H 0.27 -0.74 2.02
C -1.07 0.11 -1.09
H 2.53 -0.08 1.11
C -0.22 -0.03 1.37
H -1.52 1.09 -1.17
S 0.71 1.45 1.11
H -2.13 1.08 1.25
H -2.25 -0.52 2.12
O 1.13 1.95 2.44
H 1.86 0.15 -0.54
H -0.58 0.09 -3.15
C 2.15 0.64 0.39
H -1.12 -1.64 0.18
S 0.28 -1.98 -2.18
SMILES: C[S@](=O)[C@H]1C[C@H]1/C=C\S

19
C6H10OS2
H 0.71 -0.89 -1.98
H 1.85 -1.12 -0.55
S 1.02 1.03 1.21
H 2.69 2.67 0.96
C -1.60 -1.52 -0.58
O 1.91 -0.02 1.76
C -0.29 -1.13 -0.01
H 2.65 1.55 -0.43
H -3.70 -1.39 -0.62
S -3.09 0.08 1.14
H 1.42 2.85 -0.28
C 0.87 -0.83 -0.91
C 2.05 2.14 0.26
H -1.61 -2.24 -1.39
C 0.19 0.29 -0.19
H -1.83 0.18 1.58
H -0.45 0.97 -0.73
H -0.01 -1.58 0.93
C -2.79 -1.06 -0.15
SMILES: C[S@](=O)[C@H]1C[C@@H]1/C=C\S

24
C7H12O3S2
C 1.29 -0.06 -1.60
H -2.46 -0.56 1.24
H 0.45 0.86 1.83
C 1.83 -0.42 -0.23
C 0.94 -0.95 0.82
C 1.77 1.01 -0.68
C -0.43 0.84 -3.40
H 0.75 -2.02 0.82
H -1.46 0.95 -3.74
H -3.10 -0.73 2.91
H 0.16 0.34 -4.17
O -0.55 -0.41 4.16
H 2.80 -0.90 -0.28
C -2.33 -0.29 2.28
C 0.34 -0.21 1.74
O -0.80 -2.36 2.64
H 1.88 -0.34 -2.46
O -1.18 0.63 -0.89
H -0.01 1.81 -3.15
S -0.80 -0.94 2.86
H -2.32 0.79 2.39
S -0.48 -0.18 -1.92
H 0.99 1.62 -0.24
H 2.69 1.52 -0.93
SMILES: C[S@](=O)[C@H]1C[C@H]1/C=C/S(C)(=O)=O

24
C7H12O3S2
H 3.51 1.14 -0.64
H 1.14 1.32 -1.86
C 3.15 1.67 0.24
H -0.66 -0.51 -1.38
H -1.28 2.01 -1.72
O 1.38 3.48 0.98
C 0.79 1.84 -0.97
H -2.83 -4.20 0.39
S 2.00 2.95 -0.26
H -0.00 1.38 1.02
C -0.64 2.25 -0.89
C -0.51 -0.26 -0.34
H -3.29 -2.49 0.15
H -2.62 -3.04 1.72
H 2.65 0.99 0.93
H 3.98 2.16 0.74
C -0.14 1.12 -0.02
O -1.01 -2.89 -1.38
C -2.60 -3.17 0.64
O -0.08 -3.74 0.76
C -0.63 -1.23 0.57
S -0.97 -2.87 0.05
H -0.48 -1.10 1.63
H -0.85 3.18 -0.37
SMILES: C[S@](=O)[C@@H]1C[C@H]1/C=C/S(C)(=O)=O